Reaction thermochemistry, calculated (gas phase, 298.15 K, ±0.03 eV)

| reaction | type | heat of reaction (eV) | ΔG (eV) | log10 K |
| --- | --- | --- | --- | --- |
| CC(C)(C)C1NCCCS1 + methane (C) → ethane (CC) + CC(C)C1NCCCS1 | exchange of groups with methane | 0.197 | 0.137 | -2.3 |
| CC(C)(C)C1NCCCS1 + hydrogen peroxide (OO) → CC(C)(C)C1NCCCS1=O + water (O) | oxidation of the sulfur atom with hydrogen peroxide | -2.295 | -2.224 | 37.6 |
| CC(C)(C)C1NCCCS1 + chlorine (ClCl) → CC(C)(C)C1NCCC(Cl)S1 + hydrogen chloride (Cl) | chlorination of a saturated carbon | -1.303 | -1.273 | 21.5 |
| CC(C)(C)C1NCCCS1 + chlorine (ClCl) → CC(C)(C)C1NC(Cl)CCS1 + hydrogen chloride (Cl) | chlorination of a saturated carbon | -1.470 | -1.444 | 24.4 |